Electron affinities of radicals, computed (gas phase, 298.15 K, machine-learned potential, ±0.6 kcal/mol):

| radical | anion | electron affinity (kcal/mol) |
| --- | --- | --- |
| CC(C)(C)c1cccc2ccc(C([NH])=O)cc12 | CC(C)(C)c1cccc2ccc(C([NH-])=O)cc12 | 73.0 |
| CC(C)(C)c1cccc2ccc(C([O])=O)cc12 | CC(C)(C)c1cccc2ccc(C(=O)[O-])cc12 | 85.5 |